Calculated reaction enthalpies from bond strengths (gas phase, 298.15 K, bond dissociation enthalpies in kJ/mol, from a machine-learned potential, ±2 kJ/mol):

COC(=O)C(C)=O + water (O) -> COC(=O)C(=O)O + methane (C); broken C-C in COC(=O)C(C)=O 359.7, O-H in water (O) 496.4; formed C-O in COC(=O)C(=O)O 452.4, C-H in methane (C) 438.0; ΔH 856.1 - 890.4 = -34.3 kJ/mol

COC(=O)CB(O)O + chlorine (ClCl) -> COC(=O)Cl + OB(O)CCl; broken C-C in COC(=O)CB(O)O 395.6, Cl-Cl in chlorine (ClCl) 242.0; formed C-Cl in COC(=O)Cl 359.7, C-Cl in OB(O)CCl 339.5; ΔH 637.6 - 699.2 = -61.6 kJ/mol

COC(=O)CBr + hydrogen sulfide (S) -> O=C(S)CBr + methanol (CO); broken C-O in COC(=O)CBr 410.0, S-H in hydrogen sulfide (S) 380.5; formed C-S in O=C(S)CBr 303.3, O-H in methanol (CO) 438.1; ΔH 790.5 - 741.4 = 49.1 kJ/mol

COC(=O)CC(C)(C)C + chloromethane (CCl) -> CCC(C)(C)CC(=O)OC + hydrogen chloride (Cl); broken C-H in COC(=O)CC(C)(C)C 429.0, C-Cl in chloromethane (CCl) 349.7; formed C-C in CCC(C)(C)CC(=O)OC 375.3, H-Cl in hydrogen chloride (Cl) 431.1; ΔH 778.7 - 806.4 = -27.7 kJ/mol

COC(=O)CC1CCC1 + hydrogen chloride (Cl) -> chlorocyclobutane (ClC1CCC1) + methyl acetate (COC(C)=O); broken C-C in COC(=O)CC1CCC1 364.3, Cl-H in hydrogen chloride (Cl) 431.1; formed C-Cl in chlorocyclobutane (ClC1CCC1) 365.0, C-H in methyl acetate (COC(C)=O) 412.1; ΔH 795.4 - 777.1 = 18.3 kJ/mol

COC(=O)CF + hydrogen fluoride (F) -> FCF + methyl formate (COC=O); broken C-C in COC(=O)CF 380.5, F-H in hydrogen fluoride (F) 570.3; formed C-F in FCF 500.5, C-H in methyl formate (COC=O) 415.9; ΔH 950.8 - 916.4 = 34.4 kJ/mol